Tautomers (calculated, isolated molecules, 298.15 K, ±0.6 kcal/mol)

tautomer A,tautomer B,ΔH (A to B) (kcal/mol),ΔG (A to B) (kcal/mol)
ClC1=CC=CNC1=Cc1ccccc1,Clc1cccnc1Cc1ccccc1,-17.6,-17.4
FC(F)(F)C1=NC=CCC1=S,FC(F)(F)c1ncccc1S,-29.9,-30.1